Calculated tautomers (isolated molecules, 298.15 K, machine-learned potential, ±1.9 kJ/mol):

tautomer A: tautomer B | ΔH (A to B) (kJ/mol) | ΔG (A to B) (kJ/mol) | B at equilibrium (%)
- NC(=O)C(N)C(=O)OCO: N=C(C(N)=O)C(O)OCO | 76.4 | 78.2 | <1
- NC(=O)C(N)C(=O)OCO: NC(O)=C(N)C(=O)OCO | 17.8 | 21.0 | <1
- NC(=O)C(N)C(=O)OCO: N=C(O)C(=N)C(O)OCO | 134.0 | 137.5 | <1
- NC(=O)C(N)C(=O)OCO: N=C(O)C(N)C(=O)OCO | 54.6 | 55.7 | <1